# Geometry and vibrations, computed (gas phase, Å, at the energy minimum)

## c1[nH]cc2c1CCC[C@H]1CCCC[C@H]21, C13H19N

Vibrational wavenumbers, cm⁻¹: 71, 92, 151, 197, 212, 237, 289, 326, 353, 358, 390, 408, 442, 445, 492, 504, 528, 627, 638, 685, 732, 767, 793, 808, 832, 857, 872, 892, 913, 924, 933, 982, 992, 1016, 1056, 1071, 1078, 1093, 1106, 1120, 1128, 1138, 1151, 1175, 1210, 1222, 1242, 1263, 1271, 1274, 1304, 1308, 1321, 1330, 1345, 1371, 1374, 1386, 1388, 1389, 1393, 1397, 1404, 1421, 1478, 1486, 1487, 1490, 1492, 1494, 1497, 1509, 1565, 1620, 2964, 2993, 2996, 3007, 3008, 3011, 3016, 3020, 3020, 3045, 3062, 3066, 3068, 3069, 3071, 3076, 3256, 3271, 3699
Zero-point energy: 187.7 kcal/mol
Entropy at 298.15 K (vibrations below 60 cm^-1 counted as 60): 437.9 J/(mol K)
Rotational constants (GHz): 1.122, 0.572, 0.403

33
c1[nH]cc2c1CCC[C@H]1CCCC[C@H]21
C 0.79 -2.95 -1.65
N 2.07 -2.47 -1.62
C 2.11 -1.35 -0.83
C 0.85 -1.10 -0.35
C 0.00 -2.13 -0.87
C -1.47 -2.26 -0.67
C -2.23 -1.00 -1.07
C -2.05 0.16 -0.10
C -0.70 0.89 -0.02
C -0.94 2.15 0.83
C 0.32 2.96 1.10
C 1.36 2.08 1.78
C 1.67 0.88 0.89
C 0.44 0.03 0.56
H 0.53 -3.82 -2.22
H 2.85 -2.86 -2.10
H 3.04 -0.82 -0.68
H -1.83 -3.11 -1.26
H -1.69 -2.49 0.37
H -3.29 -1.23 -1.12
H -1.92 -0.70 -2.07
H -2.30 -0.19 0.91
H -2.80 0.92 -0.34
H -0.41 1.19 -1.03
H -1.69 2.76 0.33
H -1.37 1.84 1.78
H 0.73 3.34 0.16
H 0.08 3.82 1.72
H 2.27 2.64 1.99
H 0.97 1.73 2.74
H 2.42 0.25 1.37
H 2.11 1.25 -0.04
H 0.07 -0.39 1.50

## c1[nH]cc2c1CCC[C@H]1CCCC[C@@H]21, C13H19N

Vibrational wavenumbers, cm⁻¹: 76, 98, 158, 165, 215, 285, 302, 317, 328, 348, 396, 400, 444, 470, 490, 524, 592, 638, 654, 681, 747, 754, 788, 809, 821, 844, 882, 886, 907, 911, 924, 956, 992, 1001, 1044, 1058, 1077, 1084, 1104, 1108, 1122, 1133, 1154, 1175, 1211, 1226, 1237, 1251, 1272, 1280, 1292, 1315, 1320, 1335, 1358, 1362, 1369, 1382, 1385, 1389, 1392, 1407, 1415, 1430, 1481, 1485, 1489, 1490, 1491, 1496, 1505, 1511, 1567, 1620, 2985, 3007, 3008, 3013, 3014, 3021, 3022, 3031, 3033, 3058, 3064, 3065, 3069, 3070, 3076, 3083, 3253, 3257, 3696
Zero-point energy: 187.9 kcal/mol
Entropy at 298.15 K (vibrations below 60 cm^-1 counted as 60): 435.4 J/(mol K)
Rotational constants (GHz): 1.227, 0.543, 0.439

33
c1[nH]cc2c1CCC[C@H]1CCCC[C@@H]21
C -1.40 -1.31 -2.90
N -0.17 -1.40 -3.50
C 0.78 -0.95 -2.63
C 0.17 -0.58 -1.46
C -1.23 -0.82 -1.63
C -2.32 -0.54 -0.65
C -2.27 0.88 -0.07
C -1.13 1.10 0.93
C 0.29 1.22 0.36
C 1.25 1.72 1.45
C 1.47 0.68 2.54
C 1.98 -0.64 1.95
C 1.07 -1.14 0.83
C 0.88 -0.07 -0.25
H -2.30 -1.61 -3.42
H -0.01 -1.71 -4.44
H 1.82 -0.92 -2.91
H -2.29 -1.25 0.18
H -3.28 -0.69 -1.15
H -2.19 1.60 -0.89
H -3.21 1.07 0.45
H -1.17 0.31 1.68
H -1.33 2.03 1.46
H 0.25 1.97 -0.44
H 0.86 2.65 1.88
H 2.21 1.96 0.99
H 2.19 1.06 3.27
H 0.54 0.50 3.08
H 2.08 -1.39 2.73
H 2.98 -0.47 1.53
H 0.10 -1.44 1.24
H 1.50 -2.03 0.37
H 1.89 0.20 -0.58